**Conformers of OCCNC(=S)N[C@H]1CO1 (computed, isolated molecules, atoms numbered as in the SMILES, hydrogens last, machine-learned potential, ±0.1 kcal/mol)**

conformer	shape	relative energy (kcal/mol)
1	H11-O1-C2-C3 165°; O1-C2-C3-N4 -63°; C2-C3-N4-C5 -86°; C3-N4-C5-S6 -5°; N4-C5-N7-C8 22°	0.00
2	H11-O1-C2-C3 88°; O1-C2-C3-N4 -60°; C2-C3-N4-C5 -84°; C3-N4-C5-S6 -5°; N4-C5-N7-C8 17°; hydrogen bond N4-H···O10 2.26 Å	0.33
3	H11-O1-C2-C3 174°; O1-C2-C3-N4 -71°; C2-C3-N4-C5 97°; C3-N4-C5-S6 157°; N4-C5-N7-C8 -179°; hydrogen bond N7-H···O1 1.96 Å	1.11
4	H11-O1-C2-C3 76°; O1-C2-C3-N4 60°; C2-C3-N4-C5 88°; C3-N4-C5-S6 7°; N4-C5-N7-C8 27°; hydrogen bond N4-H···O10 2.28 Å	1.33
5	H11-O1-C2-C3 73°; O1-C2-C3-N4 54°; C2-C3-N4-C5 169°; C3-N4-C5-S6 -6°; N4-C5-N7-C8 169°	2.03